**Bond dissociation enthalpy by substituent (calculated, gas phase, 298.15 K, ±2 kJ/mol)**

substituent	molecule	product	bond dissociation enthalpy (kJ/mol)
2-thienyl	CS(=O)COCOCc1cccs1	CS(=O)COCO[CH]c1cccs1 + [H]	366.1
methoxycarbonyl	COC(=O)COCOCS(C)=O	COC(=O)[CH]OCOCS(C)=O + [H]	383.9
methoxymethyl	COCCOCOCS(C)=O	COC[CH]OCOCS(C)=O + [H]	402.8
aminomethyl	CS(=O)COCOCCN	CS(=O)COCO[CH]CN + [H]	404.1
H	COCOCS(C)=O	[CH2]OCOCS(C)=O + [H]	410.4

substituent	molecule	product	bond dissociation enthalpy (kJ/mol)
mercapto	OC(CS)Cc1ccccc1	O[CH]Cc1ccccc1 + [CH2]S	343.9
hydroxy	OCC(O)Cc1ccccc1	[CH2]O + O[CH]Cc1ccccc1	359.1
ethyl	CCCC(O)Cc1ccccc1	[CH2]CC + O[CH]Cc1ccccc1	363.1
methoxymethyl	COCCC(O)Cc1ccccc1	[CH2]COC + O[CH]Cc1ccccc1	369.6
nitro	O=[N+]([O-])CC(O)Cc1ccccc1	[CH2][N+](=O)[O-] + O[CH]Cc1ccccc1	370.1